Electron affinities of radicals (calculated, isolated molecules, 298.15 K, machine-learned potential, ±2 kJ/mol)

radical	anion	electron affinity (kJ/mol)
CC#CCC([O])O	CC#CCC([O-])O	247
N#C[CH]N(C(=O)O)c1ccccc1	N#C[CH-]N(C(=O)O)c1ccccc1	174
N#CCN(C([O])=O)c1ccccc1	N#CCN(C(=O)[O-])c1ccccc1	402